Dissociation curves (computed, isolated molecules, molecules kept rigid in the shapes that they have in contact, zero with the same shapes far apart, from a machine-learned potential, ±0.1 kcal/mol):

**phenol (Oc1ccccc1) and aniline (Nc1ccccc1), H···N**

distance (Å)	interaction energy (kcal/mol)
1.54	-3.4
1.74	-8.1
1.94	-9.2
2.14	-8.6
2.34	-7.5
2.64	-5.7
2.94	-4.3
3.44	-2.6
3.94	-1.7
4.94	-0.7
5.94	-0.4
7.94	-0.2

**C[SiH2]Br and chlorobenzene (Clc1ccccc1), Br···C**

distance (Å)	interaction energy (kcal/mol)
3.45	-2.5
3.65	-3.9
3.85	-4.2
4.05	-4.0
4.25	-3.6
4.55	-2.8
4.85	-2.2
5.35	-1.4
5.85	-0.9
6.85	-0.4
7.85	-0.2
9.85	-0.1

**CC(=O)CC#N and acetone (CC(C)=O), C···O**

distance (Å)	interaction energy (kcal/mol)
2.51	-6.5
2.71	-9.5
2.91	-10.2
3.11	-9.8
3.31	-8.9
3.61	-7.3
3.91	-5.8
4.41	-4.0
4.91	-2.8
5.91	-1.5
6.91	-0.9
8.91	-0.4

**CC/C=N/O and dimethylamine (CNC), H···N**

distance (Å)	interaction energy (kcal/mol)
1.40	-2.9
1.60	-9.7
1.80	-11.2
2.00	-10.4
2.20	-8.9
2.50	-6.5
2.80	-4.6
3.30	-2.5
3.80	-1.4
4.80	-0.5
5.80	-0.2
7.80	-0.1